Deprotonation enthalpies (calculated, isolated molecules, 298.15 K, ±2 kJ/mol)

**CC(CO)CCC(N)=O**

ion formed          atom  deprotonation enthalpy (kJ/mol)
CC(CO)CCC([NH-])=O  N     1465.7
CC(CO)C[CH-]C(N)=O  C     1512.7

**CSC(CN)C(=O)O**

ion formed        atom  deprotonation enthalpy (kJ/mol)
CSC(CN)C(=O)[O-]  O     1415.7
CS[C-](CN)C(=O)O  C     1494.2